Conformers, calculated (isolated molecules, atoms numbered as in the SMILES, hydrogens last, machine-learned potential, ±0.4 kJ/mol)

**CO[C@@H]1CC[C@@H](C)[C@](OC)(C(C)=O)[C@H]1C(F)(F)F**

conformer: shape, ΔE (kJ/mol)
1: C1-O2-C3-C4 -86°; C6-C8-O9-C10 171°; C6-C8-C11-C12 109°; C8-C14-C15-F16 -141°; O2 on C3 equatorial; C7 on C6 equatorial; O9 on C8 axial; C11 on C8 equatorial; C15 on C14 equatorial, 0.00
2: C1-O2-C3-C4 -89°; C6-C8-O9-C10 -47°; C6-C8-C11-C12 122°; C8-C14-C15-F16 -150°; O2 on C3 equatorial; C7 on C6 equatorial; O9 on C8 axial; C11 on C8 equatorial; C15 on C14 equatorial, 4.64
3: C1-O2-C3-C4 52°; C6-C8-O9-C10 173°; C6-C8-C11-C12 109°; C8-C14-C15-F16 92°; O2 on C3 equatorial; C7 on C6 equatorial; O9 on C8 axial; C11 on C8 equatorial; C15 on C14 equatorial, 7.11
4: C1-O2-C3-C4 -62°; C6-C8-O9-C10 -60°; C6-C8-C11-C12 -180°; C8-C14-C15-F16 174°; O2 on C3 axial; C7 on C6 axial; O9 on C8 equatorial; C11 on C8 axial; C15 on C14 axial, 10.21

**CO[C@@H]1CC[C@H](C)[C@@](OC)(C(C)=O)[C@@H]1C(F)(F)F**

1: C1-O2-C3-C4 -84°; C6-C8-O9-C10 -59°; C6-C8-C11-C12 -116°; C8-C14-C15-F16 54°; O2 on C3 axial; C7 on C6 equatorial; O9 on C8 axial; C11 on C8 equatorial; C15 on C14 equatorial, 0.00
2: C1-O2-C3-C4 -87°; C6-C8-O9-C10 -168°; C6-C8-C11-C12 -110°; C8-C14-C15-F16 29°; O2 on C3 axial; C7 on C6 equatorial; O9 on C8 axial; C11 on C8 equatorial; C15 on C14 equatorial, 2.51
3: C1-O2-C3-C4 -88°; C6-C8-O9-C10 -178°; C6-C8-C11-C12 61°; C8-C14-C15-F16 39°; O2 on C3 axial; C7 on C6 equatorial; O9 on C8 axial; C11 on C8 equatorial; C15 on C14 equatorial, 12.88
4: C1-O2-C3-C4 -86°; C6-C8-O9-C10 46°; C6-C8-C11-C12 -133°; C8-C14-C15-F16 177°; O2 on C3 axial; C7 on C6 equatorial; O9 on C8 axial; C11 on C8 equatorial; C15 on C14 equatorial, 16.15

**COc1cnncc1S(=O)(=O)NCN**

1: C1-O2-C3-C4 -6°; C7-C8-S9-O10 122°; C8-S9-N12-C13 64°; S9-N12-C13-N14 145°; N12-C13-N14-H23 64°, 0.00
2: C1-O2-C3-C4 -4°; C7-C8-S9-O10 122°; C8-S9-N12-C13 63°; S9-N12-C13-N14 171°; N12-C13-N14-H23 168°, 0.92
3: C1-O2-C3-C4 -6°; C7-C8-S9-O10 125°; C8-S9-N12-C13 -97°; S9-N12-C13-N14 121°; N12-C13-N14-H23 66°, 1.09
4: C1-O2-C3-C4 -9°; C7-C8-S9-O10 132°; C8-S9-N12-C13 -81°; S9-N12-C13-N14 106°; N12-C13-N14-H23 152°, 4.76

**N#CC/C=C/C=C/C(F)(F)F**

1: C2-C3-C4-C5 0°; C4-C5-C6-C7 180°; C6-C7-C8-F9 0°, 0.00
2: C2-C3-C4-C5 122°; C4-C5-C6-C7 180°; C6-C7-C8-F9 -121°, 4.43
3: C2-C3-C4-C5 0°; C4-C5-C6-C7 38°; C6-C7-C8-F9 -120°, 12.30
4: C2-C3-C4-C5 123°; C4-C5-C6-C7 37°; C6-C7-C8-F9 2°, 16.10
5: C2-C3-C4-C5 124°; C4-C5-C6-C7 -34°; C6-C7-C8-F9 120°, 16.36

**N#CC/C=C/C=C\C(F)(F)F**

1: C2-C3-C4-C5 0°; C4-C5-C6-C7 -180°; C6-C7-C8-F9 121°, 0.00
2: C2-C3-C4-C5 -124°; C4-C5-C6-C7 179°; C6-C7-C8-F9 117°, 1.59
3: C2-C3-C4-C5 -1°; C4-C5-C6-C7 45°; C6-C7-C8-F9 39°, 11.03
4: C2-C3-C4-C5 122°; C4-C5-C6-C7 -47°; C6-C7-C8-F9 -38°, 15.63
5: C2-C3-C4-C5 123°; C4-C5-C6-C7 45°; C6-C7-C8-F9 158°, 17.84

**N#CC/C=C\C=C/C(F)(F)F**

1: C2-C3-C4-C5 127°; C4-C5-C6-C7 179°; C6-C7-C8-F9 -60°, 0.00
2: C2-C3-C4-C5 -122°; C4-C5-C6-C7 -176°; C6-C7-C8-F9 -62°, 0.02
3: C2-C3-C4-C5 134°; C4-C5-C6-C7 58°; C6-C7-C8-F9 14°, 9.69
4: C2-C3-C4-C5 124°; C4-C5-C6-C7 -61°; C6-C7-C8-F9 106°, 13.72